Computed conformers (isolated molecules, atoms numbered as in the SMILES, hydrogens last, ±0.4 kJ/mol):

**Clc1ccc([C@H](c2ccccc2)[C@@H]2CO2)cc1**

{"conformer": "1", "shape": "C4-C5-C6-C7 104°; C5-C6-C7-C8 129°; C5-C6-C13-C14 148°", "energy_above_the_lowest_kj_per_mol": 0.00}
{"conformer": "2", "shape": "C4-C5-C6-C7 23°; C5-C6-C7-C8 85°; C5-C6-C13-C14 22°", "energy_above_the_lowest_kj_per_mol": 1.91}
{"conformer": "3", "shape": "C4-C5-C6-C7 -132°; C5-C6-C7-C8 42°; C5-C6-C13-C14 -86°", "energy_above_the_lowest_kj_per_mol": 2.33}
{"conformer": "4", "shape": "C4-C5-C6-C7 -63°; C5-C6-C7-C8 -33°; C5-C6-C13-C14 -87°", "energy_above_the_lowest_kj_per_mol": 4.79}

**FC(F)(F)Cc1ccccc1**

{"conformer": "1", "shape": "F1-C2-C5-C6 60°; C2-C5-C6-C7 -90°", "energy_above_the_lowest_kj_per_mol": 0.00}
{"conformer": "2", "shape": "F1-C2-C5-C6 61°; C2-C5-C6-C7 0°", "energy_above_the_lowest_kj_per_mol": 8.95}

**FC(F)(F)O[C@H](S)c1ccccc1**

{"conformer": "1", "shape": "F1-C2-O5-C6 -56°; C2-O5-C6-S7 -144°; O5-C6-S7-H15 65°; O5-C6-C8-C9 -138°", "energy_above_the_lowest_kj_per_mol": 0.00}
{"conformer": "2", "shape": "F1-C2-O5-C6 -56°; C2-O5-C6-S7 -136°; O5-C6-S7-H15 -82°; O5-C6-C8-C9 32°", "energy_above_the_lowest_kj_per_mol": 1.54}
{"conformer": "3", "shape": "F1-C2-O5-C6 -166°; C2-O5-C6-S7 85°; O5-C6-S7-H15 57°; O5-C6-C8-C9 -84°", "energy_above_the_lowest_kj_per_mol": 13.34}
{"conformer": "4", "shape": "F1-C2-O5-C6 -86°; C2-O5-C6-S7 51°; O5-C6-S7-H15 59°; O5-C6-C8-C9 -67°", "energy_above_the_lowest_kj_per_mol": 15.61}
{"conformer": "5", "shape": "F1-C2-O5-C6 81°; C2-O5-C6-S7 87°; O5-C6-S7-H15 -74°; O5-C6-C8-C9 107°", "energy_above_the_lowest_kj_per_mol": 16.41}

**FC(F)(F)O[C@H](c1ccccc1)c1ccncc1**

{"conformer": "1", "shape": "F1-C2-O5-C6 178°; C2-O5-C6-C7 -90°; O5-C6-C7-C8 -59°; O5-C6-C13-C14 -178°", "energy_above_the_lowest_kj_per_mol": 0.00}
{"conformer": "2", "shape": "F1-C2-O5-C6 163°; C2-O5-C6-C7 43°; O5-C6-C7-C8 -95°; O5-C6-C13-C14 -8°", "energy_above_the_lowest_kj_per_mol": 12.95}
{"conformer": "3", "shape": "F1-C2-O5-C6 -44°; C2-O5-C6-C7 89°; O5-C6-C7-C8 -178°; O5-C6-C13-C14 96°", "energy_above_the_lowest_kj_per_mol": 16.76}